Bonds broken and formed (computed, gas phase, 298.15 K, bond dissociation enthalpies in kJ/mol, machine-learned potential, ±2 kJ/mol)

NCNC(CC(O)Cl)Sc1nnncc1F + S → OC(Cl)CS + NCNCSc1nnncc1F; broken C-C in NCNC(CC(O)Cl)Sc1nnncc1F 356.0, S-H in S 380.5; formed C-S in OC(Cl)CS 321.4, C-H in NCNCSc1nnncc1F 382.4; ΔH 736.5 - 703.8 = 32.7 kJ/mol

CS(=O)c1ccc(C(N)=O)o1 + S → NS + CS(=O)c1ccc(C=O)o1; broken N-C in CS(=O)c1ccc(C(N)=O)o1 419.4, S-H in S 380.5; formed N-S in NS 278.6, C-H in CS(=O)c1ccc(C=O)o1 380.6; ΔH 799.9 - 659.2 = 140.7 kJ/mol